## Computed geometry of c1cc(CC[C@H]2CCC[C@@H]2Sc2csnn2)c2ncncc2c1, C17H18N4S2 (isolated molecules, Å, at the energy minimum)

Rotational constants (GHz): 0.333, 0.178, 0.138

41
c1cc(CC[C@H]2CCC[C@@H]2Sc2csnn2)c2ncncc2c1
C 3.443 2.104 1.560
C -1.495 0.146 -2.548
S 0.513 1.212 -3.540
H -0.785 1.088 0.663
H 5.243 0.805 -1.879
N -1.605 1.493 -2.311
C -4.194 -1.098 0.297
H -3.097 0.672 -0.313
H 0.696 -1.472 1.419
N -0.619 2.185 -2.757
C 2.281 1.381 1.915
C 1.818 0.321 1.170
C -1.851 -0.774 0.706
C 4.150 1.769 0.436
N 3.949 -0.735 -2.272
C -0.569 0.021 0.539
C 4.360 0.274 -1.540
H -2.103 -1.165 2.847
H -4.164 -2.158 0.035
H 3.763 2.930 2.180
C -4.040 -0.921 1.820
H -0.030 -1.184 -3.509
H -2.455 0.480 2.346
H 1.731 1.676 2.800
C 0.543 -0.395 1.504
C -2.959 -0.410 -0.285
S -2.724 -0.972 -1.994
H -0.188 -0.113 -0.472
N 2.138 -1.102 -0.746
H -5.122 -0.687 -0.095
H 2.521 -2.225 -2.408
H -1.629 -1.839 0.570
H 0.263 -0.172 2.534
C -2.553 -0.568 2.055
C 3.708 0.685 -0.356
H 5.035 2.318 0.143
H -4.329 -1.827 2.348
C 2.845 -1.381 -1.813
C -0.360 -0.196 -3.238
C 2.556 -0.045 0.008
H -4.684 -0.121 2.181